Relaxed molecules, computed positions (Å). Atoms in the order of the SMILES, hydrogens last

# COC(=O)[C@H]1O[C@@H]1c1ccc(C)cc1

Bonds of each atom but hydrogen, with their lengths:
C1: O2 1.434, H15 1.088, H16 1.086, H17 1.082
O2: C1 1.434, C3 1.340
C3: O2 1.340, O4 1.201, C5 1.494
O4: C3 1.201
C5: C3 1.494, O6 1.419, C7 1.477, H18 1.083
O6: C5 1.419, C7 1.421
C7: C5 1.477, O6 1.421, C8 1.483, H19 1.085
C8: C7 1.483, C9 1.390, C14 1.395
C9: C8 1.390, C10 1.392, H20 1.083
C10: C9 1.392, C11 1.392, H21 1.083
C11: C10 1.392, C12 1.502, C13 1.398
C12: C11 1.502, H22 1.090, H23 1.090, H24 1.088
C13: C11 1.398, C14 1.387, H25 1.082
C14: C8 1.395, C13 1.387, H26 1.082

Double bond: C3=O4
Aromatic bonds: C8:C9, C8:C14, C9:C10, C10:C11, C11:C13, C13:C14

Angles: C1–O2–C3 114°, O2–C3–O4 125°, O2–C3–C5 110°, O4–C3–C5 125°, C3–C5–O6 115°, C3–C5–C7 118°, O6–C5–C7 59°, C5–O6–C7 63°, C5–C7–O6 59°, C5–C7–C8 121°, O6–C7–C8 118°, C7–C8–C9 120°, C7–C8–C14 121°, C9–C8–C14 119°, C8–C9–C10 120°, C9–C10–C11 121°, C10–C11–C12 121°, C10–C11–C13 118°, C12–C11–C13 121°, C11–C13–C14 121°, C8–C14–C13 120°

atom x y z
C1 2.798 4.077 -1.721
O2 1.666 3.247 -1.429
C3 1.761 1.999 -1.907
O4 2.691 1.576 -2.539
C5 0.564 1.200 -1.505
O6 0.221 0.133 -2.376
C7 0.765 -0.208 -1.108
C8 -0.132 -0.863 -0.126
C9 0.411 -1.524 0.969
C10 -0.419 -2.118 1.916
C11 -1.804 -2.071 1.783
C12 -2.706 -2.710 2.800
C13 -2.339 -1.415 0.671
C14 -1.518 -0.817 -0.273
H15 3.707 3.622 -1.334
H16 2.897 4.211 -2.794
H17 2.601 5.021 -1.230
H18 -0.267 1.751 -1.083
H19 1.785 -0.574 -1.157
H20 1.486 -1.579 1.085
H21 0.019 -2.629 2.764
H22 -3.317 -1.960 3.303
H23 -3.384 -3.421 2.329
H24 -2.131 -3.239 3.557
H25 -3.413 -1.381 0.543
H26 -1.943 -0.329 -1.140

# C[C@](N)(O)Br

Bonds of each atom but hydrogen, with their lengths:
C1: C2 1.510, H6 1.086, H7 1.089, H8 1.087
C2: C1 1.510, N3 1.393, O4 1.373, Br5 2.102
N3: C2 1.393, H9 1.006, H10 1.009
O4: C2 1.373, H11 0.961
Br5: C2 2.102

Angles: C1–C2–N3 113°, C1–C2–O4 115°, C1–C2–Br5 104°, N3–C2–O4 107°, N3–C2–Br5 111°, O4–C2–Br5 106°

atom x y z
C1 0.969 0.483 -0.532
C2 -0.299 -0.004 0.128
N3 -0.520 -1.367 -0.053
O4 -1.439 0.654 -0.261
Br5 -0.034 0.464 2.160
H6 1.120 1.539 -0.327
H7 0.867 0.323 -1.604
H8 1.828 -0.067 -0.157
H9 0.252 -1.929 0.265
H10 -1.382 -1.667 0.377
H11 -1.363 1.574 0.005

# C[S@](=O)[C@@H]1C=C[C@H](Oc2ccccc2)C=C1

Bonds of each atom but hydrogen, with their lengths:
C1: S2 1.793, H17 1.089, H18 1.089, H19 1.086
S2: C1 1.793, O3 1.482, C4 1.853
O3: S2 1.482
C4: S2 1.853, C5 1.485, C16 1.488, H20 1.094
C5: C4 1.485, C6 1.334, H21 1.081
C6: C5 1.334, C7 1.499, H22 1.082
C7: C6 1.499, O8 1.437, C15 1.495, H23 1.095
O8: C7 1.437, C9 1.365
C9: O8 1.365, C10 1.396, C14 1.393
C10: C9 1.396, C11 1.385, H24 1.081
C11: C10 1.385, C12 1.394, H25 1.081
C12: C11 1.394, C13 1.386, H26 1.079
C13: C12 1.386, C14 1.394, H27 1.081
C14: C9 1.393, C13 1.394, H28 1.078
C15: C7 1.495, C16 1.333, H29 1.082
C16: C4 1.488, C15 1.333, H30 1.082

Double bonds: S2=O3, C5=C6, C15=C16
Aromatic bonds: C9:C10, C9:C14, C10:C11, C11:C12, C12:C13, C13:C14

Angles: C1–S2–O3 107°, C1–S2–C4 98°, O3–S2–C4 106°, S2–C4–C5 110°, S2–C4–C16 110°, C5–C4–C16 114°, C4–C5–C6 123°, C5–C6–C7 123°, C6–C7–O8 111°, C6–C7–C15 113°, O8–C7–C15 106°, C7–O8–C9 119°, O8–C9–C10 115°, O8–C9–C14 125°, C10–C9–C14 120°, C9–C10–C11 120°, C10–C11–C12 121°, C11–C12–C13 119°, C12–C13–C14 121°, C9–C14–C13 119°, C7–C15–C16 124°, C4–C16–C15 123°

atom x y z
C1 2.198 1.355 2.194
S2 1.142 1.977 3.503
O3 1.300 1.059 4.656
C4 -0.493 1.564 2.734
C5 -0.566 0.114 2.421
C6 -0.790 -0.349 1.190
C7 -1.007 0.540 0.003
O8 0.025 0.335 -0.976
C9 -0.089 -0.721 -1.833
C10 0.889 -0.784 -2.827
C11 0.870 -1.811 -3.756
C12 -0.124 -2.788 -3.711
C13 -1.091 -2.720 -2.720
C14 -1.083 -1.695 -1.775
C15 -0.959 1.995 0.341
C16 -0.737 2.459 1.571
H17 1.952 1.848 1.255
H18 2.062 0.278 2.113
H19 3.216 1.588 2.492
H20 -1.160 1.813 3.565
H21 -0.389 -0.566 3.243
H22 -0.800 -1.416 1.012
H23 -1.969 0.321 -0.472
H24 1.650 -0.017 -2.852
H25 1.631 -1.846 -4.523
H26 -0.138 -3.587 -4.436
H27 -1.865 -3.473 -2.668
H28 -1.845 -1.678 -1.012
H29 -1.116 2.678 -0.484
H30 -0.718 3.526 1.751

# C[C@H](CN)N(C)C

Bonds of each atom but hydrogen, with their lengths:
C1: C2 1.527, H8 1.090, H9 1.090, H10 1.090
C2: C1 1.527, C3 1.521, N5 1.468, H11 1.092
C3: C2 1.521, N4 1.456, H12 1.099, H13 1.091
N4: C3 1.456, H14 1.010, H15 1.013
N5: C2 1.468, C6 1.451, C7 1.450
C6: N5 1.451, H16 1.088, H17 1.090, H18 1.100
C7: N5 1.450, H19 1.090, H20 1.089, H21 1.100

Angles: C1–C2–C3 111°, C1–C2–N5 115°, C3–C2–N5 110°, C2–C3–N4 110°, C2–N5–C6 114°, C2–N5–C7 112°, C6–N5–C7 110°

atom x y z
C1 0.511 -1.458 0.993
C2 0.614 -0.066 0.374
C3 0.288 1.009 1.400
N4 0.554 2.322 0.831
N5 -0.194 0.137 -0.835
C6 -1.578 -0.279 -0.700
C7 0.403 -0.479 -2.004
H8 1.260 -1.572 1.777
H9 -0.469 -1.624 1.441
H10 0.683 -2.240 0.254
H11 1.647 0.106 0.064
H12 -0.746 0.875 1.747
H13 0.932 0.859 2.268
H14 0.202 3.056 1.429
H15 0.068 2.385 -0.055
H16 -2.030 0.183 0.175
H17 -2.133 0.050 -1.578
H18 -1.697 -1.369 -0.614
H19 -0.168 -0.200 -2.889
H20 1.423 -0.119 -2.127
H21 0.426 -1.578 -1.953